## Bond dissociation enthalpy by substituent, calculated (isolated molecules, 298.15 K, ±0.02 eV)

substituent: molecule, product, bond dissociation enthalpy (eV)
ethynyl: C#Cc1ccc(S)cc1, C#Cc1c[c]c(S)cc1 + [H], 4.901
carbamoyl: NC(=O)c1ccc(S)cc1, NC(=O)c1c[c]c(S)cc1 + [H], 4.900
methylsulfonyl: CS(=O)(=O)c1ccc(S)cc1, CS(=O)(=O)c1c[c]c(S)cc1 + [H], 4.912
cyclopropyl: Sc1ccc(C2CC2)cc1, Sc1[c]cc(C2CC2)cc1 + [H], 4.883
phosphono: O=P(O)(O)c1ccc(S)cc1, O=P(O)(O)c1c[c]c(S)cc1 + [H], 4.928

chloro: C=Cc1cccc(CCCl)c1, C=Cc1[c]c(CCCl)ccc1 + [H], 4.864
nitro: C=Cc1cccc(CC[N+](=O)[O-])c1, C=Cc1[c]c(CC[N+](=O)[O-])ccc1 + [H], 4.893
methoxycarbonyl: C=Cc1cccc(CCC(=O)OC)c1, C=Cc1[c]c(CCC(=O)OC)ccc1 + [H], 4.880
H: C=Cc1cccc(CC)c1, C=Cc1[c]c(CC)ccc1 + [H], 4.856
tert-butyl: C=Cc1cccc(CCC(C)(C)C)c1, C=Cc1[c]c(CCC(C)(C)C)ccc1 + [H], 4.858